**Computed tautomeric equilibria (gas phase, 298.15 K, from a machine-learned potential, ±0.016 eV)**

tautomer A: tautomer B; ΔH (A to B) (eV); ΔG (A to B) (eV); B at equilibrium (%)
- O=C(O)CC(O)=C1CC1: O=C(O)CC(=O)C1CC1; -0.982; -0.971; >99
- O=C(O)C=C(O)C1CC1: O=C(O)CC(=O)C1CC1; -0.021; -0.056; 90
- OC(O)=CC(O)=C1CC1: O=C(O)CC(=O)C1CC1; -1.714; -1.698; >99
- O=C(C=C(O)O)C1CC1: O=C(O)CC(=O)C1CC1; -0.200; -0.242; >99
- O=C(O)C=C(O)Cl: O=C(O)CC(=O)Cl; -0.201; -0.267; >99
- O=C(Cl)C=C(O)O: O=C(O)CC(=O)Cl; -0.255; -0.316; >99
- O=C(O)C=C(O)O: O=C(O)CC(=O)O; -0.279; -0.323; >99
- OC(=S)CC(O)=C1CO1: O=C(S)CC(=O)C1CO1; -1.098; -1.087; >99
- O=C(S)C=C(O)C1CO1: O=C(S)CC(=O)C1CO1; 0.126; 0.100; 2
- OC(=S)C=C(O)C1CO1: O=C(S)CC(=O)C1CO1; 0.010; -0.035; 79
- OC(S)=CC(O)=C1CO1: O=C(S)CC(=O)C1CO1; -1.362; -1.335; >99
- O=CCC(O)=C1CC1: O=CCC(=O)C1CC1; -0.958; -0.946; >99
- O=CC=C(O)C1CC1: O=CCC(=O)C1CC1; 0.090; 0.021; 31
- O=C(C=CO)C1CC1: O=CCC(=O)C1CC1; 0.222; 0.156; <1
- OC=CC(O)=C1CC1: O=CCC(=O)C1CC1; -1.020; -1.048; >99
- O=CC=C(O)CCl: O=CCC(=O)CCl; 0.153; 0.097; 2
- O=C(C=CO)CCl: O=CCC(=O)CCl; 0.174; 0.125; <1
- OC=CC(O)=CCl: O=CCC(=O)CCl; -0.340; -0.390; >99
- O=CCC(O)=CCl: O=CCC(=O)CCl; -0.287; -0.293; >99
- C=CC=C(C=O)C(=C)O: C=CC=C(C=O)C(C)=O; -0.392; -0.435; >99
- C=CC=C(C=O)C(=N)O: C=CC=C(C=O)C(N)=O; -0.550; -0.566; >99